Reaction enthalpies from bond strengths (calculated, isolated molecules, 298.15 K, bond dissociation enthalpies in kJ/mol, ±2 kJ/mol):

CN(C)C1CCCNC1 + F (hydrogen fluoride) → FC1CCCNC1 + CNC (dimethylamine): ΔH 19.5 kJ/mol
  broken: C-N in CN(C)C1CCCNC1 327.6, F-H in F (hydrogen fluoride) 570.3
  formed: C-F in FC1CCCNC1 485.8, N-H in CNC (dimethylamine) 392.6